# Calculated reaction enthalpies from bond strengths (isolated molecules, 298.15 K, bond dissociation enthalpies in kJ/mol, ±2 kJ/mol)

N#CC(O)C(=O)OCC(F)(F)F + C → CC(F)(F)F + COC(=O)C(O)C#N; broken C-C in N#CC(O)C(=O)OCC(F)(F)F 400.6, C-H in C 438.0; formed C-C in CC(F)(F)F 430.4, C-H in COC(=O)C(O)C#N 421.9; ΔH 838.6 - 852.3 = -13.7 kJ/mol